Calculated positions (Å) and forces (kcal/mol/Å, ±0.2), one bond to hydrogen stretched or pressed. Atoms in the order of the SMILES, hydrogens last

molecule                          bond    relaxed length (Å)  length (Å)  force on H, away from its neighbour (kcal/mol/Å)  energy above the relaxed shape (kcal/mol)
C=C[C@@H](OC/C=C/c1cccs1)C(F)F    C2–H18  1.083               0.952       153.9                                             8.8
CCOC(=O)CC                        C1–H10  1.089               1.198       -61.6                                             3.7
OB(O)[C@@H]1C=CCC[C@H]1OC(F)(F)F  C5–H18  1.084               0.997       88.1                                              3.5

# C=C[C@@H](OC/C=C/c1cccs1)C(F)F

atom x y z Fx Fy Fz
C1 1.912 0.094 3.015 1.4 -1.5 -2.7
C2 0.680 -0.390 2.881 106.4 -36.6 -97.0
C3 0.265 -1.315 1.775 2.3 0.5 -0.7
O4 1.366 -1.652 0.963 -0.3 -0.2 -0.8
C5 1.083 -1.665 -0.438 0.2 -0.4 0.5
C6 0.806 -0.294 -0.957 1.0 -0.1 0.3
C7 -0.337 0.036 -1.570 -0.8 0.3 -0.3
C8 -0.680 1.343 -2.101 0.1 -0.3 0.1
C9 -1.851 1.685 -2.729 0.1 0.7 -0.2
C10 -1.893 3.047 -3.131 0.7 -0.7 0.4
C11 -0.749 3.717 -2.801 -0.4 -0.5 0.0
S12 0.378 2.702 -2.004 -0.4 -0.1 -0.3
C13 -0.308 -2.601 2.344 0.0 0.2 -0.3
F14 -1.357 -2.318 3.161 0.5 0.4 0.1
F15 -0.791 -3.376 1.337 -0.1 -0.2 -0.1
H16 2.689 -0.168 2.313 0.4 0.3 0.4
H17 2.156 0.761 3.828 -0.2 0.2 0.4
H18 -0.005 -0.160 3.501 -110.5 37.4 100.4
H19 -0.529 -0.842 1.187 -0.1 -0.1 0.0
H20 0.248 -2.334 -0.655 0.0 -0.1 -0.1
H21 1.983 -2.079 -0.889 -0.1 0.1 -0.1
H22 1.582 0.449 -0.800 -0.2 -0.1 -0.1
H23 -1.100 -0.725 -1.701 0.1 0.2 0.0
H24 -2.651 0.978 -2.893 0.1 0.0 0.1
H25 -2.726 3.505 -3.638 -0.4 0.3 -0.2
H26 -0.509 4.750 -2.982 0.1 0.4 -0.1
H27 0.428 -3.180 2.898 0.1 -0.2 0.1

# CCOC(=O)CC

atom x y z Fx Fy Fz
C1 1.187 1.599 2.304 42.8 -1.9 34.0
C2 1.230 0.412 1.377 2.4 -0.9 0.9
O3 0.094 0.514 0.501 0.0 1.0 1.0
C4 -0.017 -0.477 -0.400 -0.6 0.0 -0.4
O5 0.765 -1.389 -0.483 0.5 -0.5 0.0
C6 -1.230 -0.285 -1.270 0.4 -0.1 -0.3
C7 -1.383 -1.389 -2.300 -0.5 0.3 -0.4
H8 0.277 1.589 2.900 1.6 0.1 1.5
H9 1.224 2.529 1.742 1.9 0.3 1.1
H10 2.128 1.565 3.045 -48.4 1.7 -38.0
H11 2.136 0.395 0.774 -0.2 0.1 0.0
H12 1.173 -0.531 1.917 0.0 0.0 0.0
H13 -2.098 -0.224 -0.613 -0.2 0.0 0.1
H14 -1.142 0.694 -1.743 -0.1 0.1 0.1
H15 -1.482 -2.358 -1.817 0.0 -0.3 0.2
H16 -0.513 -1.434 -2.950 0.2 0.0 -0.1
H17 -2.265 -1.215 -2.914 0.3 0.0 0.3

# OB(O)[C@@H]1C=CCC[C@H]1OC(F)(F)F

atom x y z Fx Fy Fz
O1 0.264 -2.623 1.809 -0.2 0.6 0.6
B2 0.344 -1.264 1.836 0.2 -0.6 -0.8
O3 -0.012 -0.671 3.002 -0.1 -0.5 0.5
C4 0.787 -0.415 0.554 -2.0 -0.1 -0.8
C5 1.174 0.991 0.915 -74.5 -9.5 -38.9
C6 0.411 2.061 0.673 -1.6 -1.6 -1.2
C7 -0.903 1.985 -0.046 -0.5 0.2 0.5
C8 -1.435 0.557 -0.116 0.2 -0.2 1.0
C9 -0.338 -0.424 -0.479 0.4 -0.6 0.6
O10 0.185 -0.008 -1.774 0.0 -0.4 -0.6
C11 0.355 -0.990 -2.656 0.3 0.9 0.1
F12 1.138 -1.980 -2.190 0.4 -0.4 0.2
F13 0.921 -0.496 -3.742 -0.2 0.0 0.1
F14 -0.798 -1.572 -3.014 -0.4 -0.1 -0.1
H15 0.554 -3.005 0.981 0.2 -0.1 -0.5
H16 0.066 0.284 2.945 -0.1 0.6 -0.1
H17 1.648 -0.921 0.106 0.2 0.1 0.0
H18 2.050 1.113 1.375 77.5 10.7 40.6
H19 0.768 3.041 0.962 0.3 0.3 0.2
H20 -1.638 2.625 0.446 0.0 0.1 -0.1
H21 -0.776 2.384 -1.054 0.1 0.2 -0.5
H22 -1.832 0.259 0.858 0.2 0.2 -0.6
H23 -2.247 0.481 -0.837 -0.2 0.2 -0.3
H24 -0.756 -1.425 -0.593 -0.1 0.2 0.0